## Acidities (calculated, isolated molecules, 298.15 K, ±3 kJ/mol)

### CC(=O)c1ccc(B(O)O)c(C(=O)O)c1

ion formed: atom | deprotonation enthalpy (kJ/mol)
CC(=O)c1ccc(B([O-])O)c(C(=O)O)c1: O | 1451
[CH2-]C(=O)c1ccc(B(O)O)c(C(=O)O)c1: C | 1492

### CC(=O)c1ccc(C#N)c(C(=O)Oc2ccncc2)c1C(C)=O

[CH2-]C(=O)c1ccc(C#N)c(C(=O)Oc2ccncc2)c1C(C)=O: C | 1410
[CH2-]C(=O)c1c(C(C)=O)ccc(C#N)c1C(=O)Oc1ccncc1: C | 1410

### CC(=O)c1ccc(C(C)(Br)CO)c(NO)n1

CC(=O)c1ccc(C(C)(Br)CO)c([N-]O)n1: N | 1374
[CH2-]C(=O)c1ccc(C(C)(Br)CO)c(NO)n1: C | 1480

### CC(=O)c1ccc(Oc2c(C)ccc3scnc23)cc1Cl

[CH2-]C(=O)c1ccc(Oc2c(C)ccc3scnc23)cc1Cl: C | 1512

### CC(=O)c1ccc2[nH]nnc2c1CC(c1nccs1)[Si](C)(C)C

CC(=O)c1ccc2[n-]nnc2c1CC(c1nccs1)[Si](C)(C)C: N | 1369
[CH2-]C(=O)c1ccc2[nH]nnc2c1CC(c1nccs1)[Si](C)(C)C: C | 1475

### CC(=O)c1cccc(C(F)(F)F)c1NCc1nc[nH]c1C#N

CC(=O)c1cccc(C(F)(F)F)c1NCc1nc[n-]c1C#N: N | 1356
CC(=O)c1cccc(C(F)(F)F)c1[N-]Cc1nc[nH]c1C#N: N | 1456

### CC(=O)c1cccc(C(N)=O)c1B(O)O

CC(=O)c1cccc(C(N)=O)c1B([O-])O: O | 1415

### CC(=O)c1cccc(C(N)=O)c1CN

[CH2-]C(=O)c1cccc(C(N)=O)c1CN: C | 1464
CC(=O)c1cccc(C([NH-])=O)c1CN: N | 1467